## Calculated geometry and vibrations (gas phase, Å, at the energy minimum)

### C#CCCCCC(=C)C, C9H14

23
C#CCCCCC(=C)C C9H14
H 2.616 -1.749 -1.174
H 2.970 -1.216 0.458
C 2.156 -1.435 -0.236
C -0.154 1.606 0.596
H -2.628 0.417 1.152
H 0.180 -0.393 1.346
C -2.261 0.230 0.140
H -3.115 0.149 -0.529
H -2.387 1.809 -2.059
H 0.502 -0.414 -1.156
H 0.090 -4.238 1.100
C 0.680 -3.440 0.723
C 1.364 -2.545 0.294
H 1.933 0.577 -0.951
H -0.523 1.955 1.565
H -0.854 2.791 -1.734
C -1.331 1.323 -0.298
H 1.561 0.670 1.493
C 1.312 -0.178 -0.463
H -1.750 -0.735 0.162
H 0.434 2.419 0.166
C 0.741 0.387 0.828
C -1.535 2.010 -1.424

Harmonic vibrations (cm^-1): 31, 54, 90, 120, 186, 202, 247, 282, 338, 368, 397, 432, 527, 585, 641, 647, 716, 756, 803, 829, 884, 909, 918, 972, 1008, 1035, 1051, 1075, 1100, 1102, 1178, 1209, 1280, 1307, 1317, 1348, 1364, 1370, 1412, 1417, 1452, 1480, 1484, 1492, 1496, 1499, 1514, 1704, 2171, 3018, 3026, 3032, 3038, 3041, 3064, 3076, 3084, 3087, 3095, 3126, 3140, 3228, 3463
Zero-point energy: 127.7 kcal/mol
Entropy at 298.15 K (vibrations below 60 cm^-1 counted as 60): 424.7 J/(mol K)
Rotational constants (GHz): 2.615, 0.854, 0.752

### CS(=O)(=O)c1ccc2ccc(C(N)=O)nc2c1, C11H10N2O3S

27
CS(=O)(=O)c1ccc2ccc(C(N)=O)nc2c1 C11H10N2O3S
C 0.317 -0.722 -2.130
H -1.650 -0.790 -2.975
H 0.805 -1.162 -2.990
H 3.013 -0.973 -1.815
H 4.267 -0.233 0.237
H 1.511 1.592 3.221
H -3.670 -2.056 -1.086
H -5.091 -1.196 -0.430
H 2.940 1.824 4.208
H -1.397 0.917 0.953
C 2.507 -0.522 -0.971
C -1.648 0.056 -0.990
C 2.481 0.467 1.204
C 0.481 0.256 0.107
C -0.921 0.449 0.103
C 1.104 -0.340 -1.016
O 4.458 0.748 2.493
C 3.199 -0.122 0.138
N 2.497 1.487 3.375
C -4.006 -1.273 -0.411
C -1.038 -0.528 -2.124
S -3.401 0.284 -0.985
C 3.254 0.913 2.420
O -3.823 0.442 -2.345
O -3.720 1.270 0.003
N 1.180 0.656 1.204
H -3.650 -1.441 0.601

Harmonic vibrations (cm^-1): 28, 50, 80, 94, 102, 173, 184, 216, 246, 248, 299, 304, 315, 347, 352, 412, 442, 476, 496, 508, 531, 556, 587, 628, 635, 644, 667, 709, 765, 778, 788, 804, 840, 885, 932, 944, 966, 975, 981, 989, 1012, 1092, 1099, 1133, 1161, 1181, 1192, 1213, 1270, 1312, 1352, 1363, 1382, 1402, 1416, 1452, 1459, 1462, 1481, 1541, 1600, 1606, 1642, 1660, 1766, 3059, 3165, 3175, 3186, 3187, 3211, 3212, 3229, 3599, 3746
Zero-point energy: 125.8 kcal/mol
Entropy at 298.15 K (vibrations below 60 cm^-1 counted as 60): 510.5 J/(mol K)
Rotational constants (GHz): 1.060, 0.210, 0.183

### CC(C)/C=C(/c1ccc(C#N)cc1)C1CC1, C15H17N

33
CC(C)/C=C(/c1ccc(C#N)cc1)C1CC1 C15H17N
H 2.357 -0.327 0.775
H 0.194 2.681 3.736
C -0.179 1.840 3.151
H -0.262 3.525 0.121
C -0.381 -1.108 -0.548
C 2.395 0.037 -1.395
H -0.148 4.191 1.755
H 1.715 -0.061 -2.228
H 0.175 -4.361 -1.392
C 0.295 0.026 0.123
C -1.652 -3.295 -1.758
H 3.335 1.701 -0.255
H -2.204 -0.051 -0.970
H -3.328 -1.979 -2.016
H -1.256 1.768 3.316
H 1.300 -2.430 -0.350
C 0.283 -2.330 -0.703
H 1.723 2.112 -0.998
H 3.330 -0.492 -1.504
C 0.122 2.041 1.666
C -0.503 3.344 1.168
C -2.305 -4.415 -2.371
H 0.280 0.927 3.527
N -2.834 -5.321 -2.861
C -2.322 -2.076 -1.635
H -1.481 0.720 0.979
C 2.399 1.343 -0.655
C -0.343 -3.418 -1.291
C -1.687 -0.998 -1.039
C 1.781 0.123 -0.024
H 1.202 2.096 1.534
H -1.590 3.304 1.262
C -0.410 0.882 0.881

Harmonic vibrations (cm^-1): 36, 46, 58, 72, 75, 117, 136, 154, 197, 231, 240, 253, 266, 312, 352, 405, 411, 434, 460, 482, 535, 550, 556, 614, 654, 717, 745, 774, 806, 827, 850, 852, 861, 898, 915, 934, 949, 972, 976, 980, 991, 1008, 1039, 1060, 1083, 1124, 1130, 1134, 1135, 1179, 1199, 1205, 1210, 1225, 1226, 1283, 1300, 1328, 1336, 1354, 1366, 1400, 1415, 1421, 1443, 1473, 1493, 1496, 1508, 1514, 1516, 1544, 1599, 1654, 1687, 2278, 3027, 3029, 3074, 3100, 3108, 3113, 3116, 3122, 3136, 3141, 3147, 3190, 3194, 3208, 3210, 3228, 3241
Zero-point energy: 175.0 kcal/mol
Entropy at 298.15 K (vibrations below 60 cm^-1 counted as 60): 531.2 J/(mol K)
Rotational constants (GHz): 1.046, 0.257, 0.226

### CC(C)/C=C(\c1ccc(C#N)cc1)C1CC1, C15H17N

33
CC(C)/C=C(\c1ccc(C#N)cc1)C1CC1 C15H17N
C 0.911 0.062 0.362
N 5.812 2.066 -0.646
C 4.759 1.636 -0.428
H -2.829 -0.476 2.125
C -0.957 0.194 3.104
H 0.181 1.934 -0.385
C 3.455 1.103 -0.159
H -0.279 0.003 -1.967
C -0.435 -0.489 0.665
C -1.388 -0.628 -0.266
C 3.322 -0.175 0.387
H -3.289 0.512 -1.868
H -2.340 -1.044 0.053
H -0.499 0.123 4.079
H -2.212 1.019 -3.169
H -1.089 1.198 2.729
C 1.062 1.342 -0.177
H -2.610 -1.934 -2.320
H 1.963 -1.673 1.069
H -0.901 -2.375 -2.312
H 4.206 -0.759 0.600
C -1.604 -1.575 -2.542
H 2.429 2.856 -0.853
H -2.044 1.720 -1.555
H -2.251 -1.587 3.444
C -2.264 0.803 -2.102
C -2.002 -0.821 2.725
C 2.320 1.864 -0.438
C -1.294 -0.318 -1.730
H 0.008 -1.660 2.447
H -1.550 -1.365 -3.610
C -0.647 -0.875 2.089
C 2.060 -0.682 0.649

Harmonic vibrations (cm^-1): 27, 42, 50, 58, 90, 114, 128, 144, 188, 226, 247, 258, 261, 321, 352, 377, 407, 452, 464, 503, 527, 546, 564, 628, 657, 677, 749, 786, 804, 831, 848, 857, 862, 888, 914, 933, 939, 975, 978, 986, 991, 1024, 1042, 1052, 1083, 1121, 1130, 1134, 1139, 1173, 1198, 1201, 1207, 1221, 1224, 1259, 1301, 1331, 1338, 1352, 1389, 1400, 1415, 1422, 1432, 1471, 1492, 1496, 1508, 1514, 1515, 1545, 1599, 1657, 1705, 2279, 3027, 3029, 3062, 3100, 3107, 3111, 3117, 3129, 3142, 3144, 3154, 3189, 3190, 3208, 3210, 3232, 3246
Zero-point energy: 175.0 kcal/mol
Entropy at 298.15 K (vibrations below 60 cm^-1 counted as 60): 532.9 J/(mol K)
Rotational constants (GHz): 0.739, 0.317, 0.253

### Nc1ccccc1C(=O)O, C7H7NO2

17
Nc1ccccc1C(=O)O C7H7NO2
H 1.722 2.322 2.368
H -2.045 -2.554 -0.753
C -1.290 -1.465 0.943
H -1.824 -2.052 1.675
H -0.357 -0.196 2.388
O 1.103 1.601 2.201
C 0.099 0.074 -0.973
C -1.412 -1.743 -0.421
C 1.112 1.427 0.863
N 0.714 0.825 -1.932
C -0.473 -0.428 1.340
O 1.811 2.125 0.154
H 0.766 0.448 -2.858
C 0.231 0.348 0.405
H -0.845 -1.208 -2.413
C -0.736 -0.992 -1.358
H 1.425 1.469 -1.630

Harmonic vibrations (cm^-1): 74, 133, 234, 253, 319, 371, 414, 426, 509, 535, 568, 587, 591, 651, 718, 753, 764, 813, 864, 868, 976, 995, 1047, 1078, 1108, 1176, 1179, 1215, 1306, 1342, 1369, 1407, 1494, 1529, 1607, 1639, 1668, 1761, 3174, 3193, 3210, 3227, 3568, 3718, 3782
Zero-point energy: 83.2 kcal/mol
Entropy at 298.15 K (vibrations below 60 cm^-1 counted as 60): 375.2 J/(mol K)
Rotational constants (GHz): 2.316, 1.226, 0.802

### CSC[SiH2]C(F)(F)F, C3H7F3SSi

15
CSC[SiH2]C(F)(F)F C3H7F3SSi
H 2.044 -0.764 -2.039
Si -0.998 0.132 0.475
H -2.031 -0.722 1.077
C -0.972 1.768 1.489
H 1.072 -1.983 -2.882
C 1.064 -1.232 -2.096
F -0.047 2.631 1.018
F -2.149 2.419 1.474
C 0.678 -0.672 0.575
H 1.505 -0.003 0.338
H 0.307 -0.486 -2.329
H -1.347 0.519 -0.900
F -0.666 1.553 2.785
H 0.850 -1.066 1.576
S 0.690 -2.093 -0.560

Harmonic vibrations (cm^-1): 41, 46, 73, 110, 147, 191, 218, 257, 281, 423, 477, 518, 524, 673, 695, 735, 742, 779, 813, 841, 948, 981, 983, 1111, 1126, 1129, 1163, 1244, 1361, 1422, 1476, 1491, 2284, 2299, 3046, 3057, 3118, 3134, 3150
Zero-point energy: 61.6 kcal/mol
Entropy at 298.15 K (vibrations below 60 cm^-1 counted as 60): 430.0 J/(mol K)
Rotational constants (GHz): 3.180, 0.604, 0.590